Calculated reaction thermochemistry (isolated molecules, 298.15 K, ±3 kJ/mol):

| reaction | ΔH (kJ/mol) |
| --- | --- |
| COCP(=O)(O)O + ClCl (chlorine) -> O=P(O)(O)COCCl + Cl (hydrogen chloride) | -129.5 |
| COc1ccc(CP(=O)(O)O)cc1 + ClCl (chlorine) -> COc1ccc(CP(=O)(O)O)c(Cl)c1 + Cl (hydrogen chloride) | -122.2 |
| CP(C)CP(=O)(O)O + ClCl (chlorine) -> CP(C)C(Cl)P(=O)(O)O + Cl (hydrogen chloride) | -96.1 |
| Cc1ccc(CP(=O)(O)O)cc1 + ClCl (chlorine) -> Cc1ccc(C(Cl)P(=O)(O)O)cc1 + Cl (hydrogen chloride) | -102.4 |
| N#CCCP(=O)(O)O + ClCl (chlorine) -> N#CC(Cl)CP(=O)(O)O + Cl (hydrogen chloride) | -95.8 |
| N#CCP(=O)(O)O + O (water) -> NC(=O)CP(=O)(O)O | -99.2 |